## Reaction thermochemistry, computed (gas phase, 298.15 K, ±0.03 eV)

reaction: ΔH (eV); ΔG (eV)
- CC(=O)OC1CC([N+](=O)[O-])CCC1O = CC(=O)OC1C=CCC([N+](=O)[O-])C1 + O: 0.534; -0.021
- CC(=O)OC1CC([N+](=O)[O-])CCC1O + ClCl = CC(=O)OC1CC([N+](=O)[O-])CC(Cl)C1O + Cl: -1.254; -1.261
- CC(=O)OC1CC([N+](=O)[O-])CCC1O + 3 [H][H] = CC(=O)OC1CC(N)CCC1O + 2 O: -4.468; -4.358
- CC(=O)OC1CC([N+](=O)[O-])CCC1O = CC(=O)OC1CC([N+](=O)[O-])CCC1=O + [H][H]: 0.848; 0.436
- CC(=O)C(O)C=CC(=O)N(C)C + NO = CC(=NO)C(O)C=CC(=O)N(C)C + O: -0.380; -0.341
- CC(=O)C(O)C=CC(=O)N(C)C = CC(=O)C(=O)C=CC(=O)N(C)C + [H][H]: 0.894; 0.474
- CC(=O)C(O)C=CC(=O)N(C)C + Cl = CC(=O)C(O)CC(Cl)C(=O)N(C)C: -0.627; -0.155
- CC(=O)C(O)C=CC(=O)N(C)C + O = CC(=O)C(O)C(O)CC(=O)N(C)C: -0.599; -0.093
- COC(=O)c1cc(CC(=O)O)[nH]n1 + ClCl = O=C(O)Cc1cc(C(=O)OCCl)n[nH]1 + Cl: -1.229; -1.190
- COC(=O)c1cc(CC(=O)O)[nH]n1 + O[N+](=O)[O-] = COC(=O)c1n[nH]c(CC(=O)O)c1[N+](=O)[O-] + O: -1.040; -0.971
- COC(=O)c1cc(CC(=O)O)[nH]n1 + C = CC(=O)O + COC(=O)c1cc(C)[nH]n1: 0.085; -0.068
- COC(=O)c1cc(CC(=O)O)[nH]n1 + CN = CNC(=O)Cc1cc(C(=O)OC)n[nH]1 + O: -0.361; -0.330
- CC(=O)OCS(N)(=O)=O + O = CC(=O)O + NS(=O)(=O)CO: 0.024; -0.066
- CC(=O)OCS(N)(=O)=O + ClCl = NS(=O)(=O)COC(=O)CCl + Cl: -0.941; -0.909
- CC(=O)OCS(N)(=O)=O + ClCl = CC(=O)OC(Cl)S(N)(=O)=O + Cl: -1.113; -1.073
- CC(=O)OCS(N)(=O)=O + C = CC + NS(=O)(=O)COC=O: 0.505; 0.457